Calculated effects of one substituent (isolated molecules, 298.15 K, machine-learned potential, ±0.6 kcal/mol)

Bond dissociation enthalpy

| substituent | molecule | product | bond dissociation enthalpy (kcal/mol) |
| --- | --- | --- | --- |
| acetyl | CC(=O)CNC(=O)c1cccc(C)c1 | CC(=O)[CH]NC(=O)c1cccc(C)c1 + [H] | 80.9 |
| benzyl | Cc1cccc(C(=O)NCCc2ccccc2)c1 | Cc1cccc(C(=O)N[CH]Cc2ccccc2)c1 + [H] | 93.1 |
| trifluoromethyl | Cc1cccc(C(=O)NCC(F)(F)F)c1 | Cc1cccc(C(=O)N[CH]C(F)(F)F)c1 + [H] | 94.1 |
| phenyl | Cc1cccc(C(=O)NCc2ccccc2)c1 | Cc1cccc(C(=O)N[CH]c2ccccc2)c1 + [H] | 82.1 |
| H | CNC(=O)c1cccc(C)c1 | [CH2]NC(=O)c1cccc(C)c1 + [H] | 93.3 |
| acetoxy | CC(=O)OCNC(=O)c1cccc(C)c1 | CC(=O)O[CH]NC(=O)c1cccc(C)c1 + [H] | 97.7 |
| tert-butyl | Cc1cccc(C(=O)NCC(C)(C)C)c1 | Cc1cccc(C(=O)N[CH]C(C)(C)C)c1 + [H] | 97.7 |
| chloro | Cc1cccc(C(=O)NCCl)c1 | Cc1cccc(C(=O)N[CH]Cl)c1 + [H] | 94.3 |

| substituent | molecule | product | bond dissociation enthalpy (kcal/mol) |
| --- | --- | --- | --- |
| methyl | CC(N)CS(C)(=O)=O | CC([NH])CS(C)(=O)=O + [H] | 100.8 |
| H | CS(=O)(=O)CCN | CS(=O)(=O)CC[NH] + [H] | 99.5 |
| methoxymethyl | COCC(N)CS(C)(=O)=O | COCC([NH])CS(C)(=O)=O + [H] | 101.0 |
| cyanomethyl | CS(=O)(=O)CC(N)CC#N | CS(=O)(=O)CC([NH])CC#N + [H] | 102.1 |
| aminomethyl | CS(=O)(=O)CC(N)CN | CS(=O)(=O)CC([NH])CN + [H] | 101.8 |
| 2-oxopropyl | CC(=O)CC(N)CS(C)(=O)=O | CC(=O)CC([NH])CS(C)(=O)=O + [H] | 101.4 |
| 2-furyl | CS(=O)(=O)CC(N)c1ccco1 | CS(=O)(=O)CC([NH])c1ccco1 + [H] | 101.9 |
| hydroxy | CS(=O)(=O)CC(N)O | CS(=O)(=O)CC([NH])O + [H] | 101.8 |

Diels-Alder reaction with 1,3-butadiene with C=CC=C

| substituent | molecule | product | reaction enthalpy (kcal/mol) |
| --- | --- | --- | --- |
| 4-fluorophenyl | C=CCOC(=O)Cc1ccc(F)cc1 | O=C(Cc1ccc(F)cc1)OCC1CC=CCC1 | -42.4 |
| acetyl | C=CCOC(=O)CC(C)=O | CC(=O)CC(=O)OCC1CC=CCC1 | -41.2 |
| 4-nitrophenyl | C=CCOC(=O)Cc1ccc([N+](=O)[O-])cc1 | O=C(Cc1ccc([N+](=O)[O-])cc1)OCC1CC=CCC1 | -41.6 |
| tert-butyl | C=CCOC(=O)CC(C)(C)C | CC(C)(C)CC(=O)OCC1CC=CCC1 | -40.8 |
| 4-methoxyphenyl | C=CCOC(=O)Cc1ccc(OC)cc1 | COc1ccc(CC(=O)OCC2CC=CCC2)cc1 | -42.8 |
| trifluoromethoxy | C=CCOC(=O)COC(F)(F)F | O=C(COC(F)(F)F)OCC1CC=CCC1 | -41.5 |
| 2-thienyl | C=CCOC(=O)Cc1cccs1 | O=C(Cc1cccs1)OCC1CC=CCC1 | -41.8 |
| methoxycarbonyl | C=CCOC(=O)CC(=O)OC | COC(=O)CC(=O)OCC1CC=CCC1 | -41.2 |